## Bond strengths, calculated (gas phase, 298.15 K, some bonds left out, ±0.03 eV)

### C=Cc1nc(Br)no1

bond: radicals formed | bond dissociation enthalpy (eV)
C-C: vinyl radical, [CH]=C + Brc1n[c]on1 | 5.477
C-H: [CH]=Cc1nc(Br)no1 + hydrogen atom, [H] | 4.910
C-Br: C=Cc1n[c]no1 + bromine atom, [Br] | 3.645

### C=Cc1nc(C(=O)OC)nnc1CC(F)F

C-F: C=Cc1nc(C(=O)OC)nnc1C[CH]F + fluorine atom, [F] | 5.249
C-H: [CH]=Cc1nc(C(=O)OC)nnc1CC(F)F + hydrogen atom, [H] | 4.894
C-C: vinyl radical, [CH]=C + COC(=O)c1n[c]c(CC(F)F)nn1 | 4.831
C-H: C=[C]c1nc(C(=O)OC)nnc1CC(F)F + hydrogen atom, [H] | 4.539
C-H: C=Cc1nc(C(=O)OC)nnc1C[C](F)F + hydrogen atom, [H] | 4.451
C-C: C=Cc1[c]nnc(C(=O)OC)n1 + [CH2]C(F)F | 4.397
C-O: C=Cc1nc([C]=O)nnc1CC(F)F + methoxy radical, C[O] | 4.328
C-H: [CH2]OC(=O)c1nnc(CC(F)F)c(C=C)n1 + hydrogen atom, [H] | 4.310
C-C: C=Cc1n[c]nnc1CC(F)F + CO[C]=O | 4.278
C-H: C=Cc1nc(C(=O)OC)nnc1[CH]C(F)F + hydrogen atom, [H] | 4.012
C-O: C=Cc1nc(C([O])=O)nnc1CC(F)F + methyl radical, [CH3] | 3.793
C-C: [CH2]c1nnc(C(=O)OC)nc1C=C + F[CH]F | 3.632

### C=Cc1nc(C(C)NO)nnc1C(OCBr)C(C)(CCl)COC

C-H: [CH]=Cc1nc(C(C)NO)nnc1C(OCBr)C(C)(CCl)COC + hydrogen atom, [H] | 4.897
C-C: vinyl radical, [CH]=C + COCC(C)(CCl)C(OCBr)c1[c]nc(C(C)NO)nn1 | 4.758
C-H: C=[C]c1nc(C(C)NO)nnc1C(OCBr)C(C)(CCl)COC + hydrogen atom, [H] | 4.556
C-H: [CH2]C(NO)c1nnc(C(OCBr)C(C)(CCl)COC)c(C=C)n1 + hydrogen atom, [H] | 4.490
C-H: [CH2]C(CCl)(COC)C(OCBr)c1nnc(C(C)NO)nc1C=C + hydrogen atom, [H] | 4.481
C-C: C=Cc1n[c]nnc1C(OCBr)C(C)(CCl)COC + C[CH]NO | 4.304
C-H: C=Cc1nc(C(C)NO)nnc1C(O[CH]Br)C(C)(CCl)COC + hydrogen atom, [H] | 4.265
C-H: C=Cc1nc(C(C)NO)nnc1C(OCBr)C(C)([CH]Cl)COC + hydrogen atom, [H] | 4.236
C-H: [CH2]OCC(C)(CCl)C(OCBr)c1nnc(C(C)NO)nc1C=C + hydrogen atom, [H] | 4.216
C-H: C=Cc1nc(C(C)NO)nnc1C(OCBr)C(C)([CH]OC)CCl + hydrogen atom, [H] | 4.173
C-C: C=Cc1[c]nnc(C(C)NO)n1 + COCC(C)([CH]OCBr)CCl | 4.094
C-H: C=Cc1nc(C(C)NO)nnc1[C](OCBr)C(C)(CCl)COC + hydrogen atom, [H] | 3.876
C-C: C=Cc1nc(C(C)NO)nnc1C(OCBr)[C](C)COC + [CH2]Cl | 3.802
C-C: C=Cc1nc(C(C)NO)nnc1C(OCBr)[C](CCl)COC + methyl radical, [CH3] | 3.754
C-O: [CH2]C(C)(CCl)C(OCBr)c1nnc(C(C)NO)nc1C=C + methoxy radical, C[O] | 3.752
C-O: C=Cc1nc(C(C)NO)nnc1C([O])C(C)(CCl)COC + [CH2]Br | 3.725
C-O: C=Cc1nc(C(C)NO)nnc1C(OCBr)C(C)(C[O])CCl + methyl radical, [CH3] | 3.669
C-Cl: [CH2]C(C)(COC)C(OCBr)c1nnc(C(C)NO)nc1C=C + chlorine atom, [Cl] | 3.666
N-H: C=Cc1nc(C(C)[N]O)nnc1C(OCBr)C(C)(CCl)COC + hydrogen atom, [H] | 3.639
C-C: C=Cc1nc(C(C)NO)nnc1C(OCBr)[C](C)CCl + [CH2]OC | 3.574
C-H: C=Cc1nc([C](C)NO)nnc1C(OCBr)C(C)(CCl)COC + hydrogen atom, [H] | 3.512
O-H: C=Cc1nc(C(C)N[O])nnc1C(OCBr)C(C)(CCl)COC + hydrogen atom, [H] | 3.312
C-C: C=Cc1nc(C(C)NO)nnc1[CH]OCBr + COC[C](C)CCl | 3.307
C-O: C=Cc1nc(C(C)NO)nnc1[CH]C(C)(CCl)COC + [O]CBr | 3.270
C-C: C=Cc1nc([CH]NO)nnc1C(OCBr)C(C)(CCl)COC + methyl radical, [CH3] | 3.120
C-Br: [CH2]OC(c1nnc(C(C)NO)nc1C=C)C(C)(CCl)COC + bromine atom, [Br] | 3.021
N-O: C=Cc1nc(C(C)[NH])nnc1C(OCBr)C(C)(CCl)COC + hydroxyl radical, [OH] | 2.785
C-N: C=Cc1nc([CH]C)nnc1C(OCBr)C(C)(CCl)COC + [NH]O | 2.588